Conformers of O=C[C@@H]1CC[C@H](Br)[C@H](Cl)C1, calculated (isolated molecules, atoms numbered as in the SMILES, hydrogens last, machine-learned potential, ±0.1 kcal/mol)

conformer: shape, energy above the lowest (kcal/mol)
1: O1-C2-C3-C4 -4°; C2 on C3 equatorial; Br7 on C6 axial; Cl9 on C8 equatorial, 0.00
2: O1-C2-C3-C4 122°, 5.74
3: O1-C2-C3-C4 -24°, 6.05
4: O1-C2-C3-C4 147°, 7.94